# Computed reaction enthalpies from bond strengths (gas phase, 298.15 K, bond dissociation enthalpies in kJ/mol, machine-learned potential, ±2 kJ/mol)

COCSC(=O)CN + CCl (chloromethane) → COCSC + NCC(=O)Cl: ΔH -2.6 kJ/mol
  broken: S-C in COCSC(=O)CN 311.2, C-Cl in CCl (chloromethane) 349.7
  formed: S-C in COCSC 310.2, C-Cl in NCC(=O)Cl 353.3